Enthalpies of isomers of C7H8O5, computed (gas phase, 298.15 K, ±2 kJ/mol)

isomer: ΔH relative to the lowest isomer listed (kJ/mol)
- CC(=O)[C@H]1COC(=O)[C@@H]1C(=O)O: 0.0
- C=C(CO/C=C/C(=O)O)C(=O)O: 104.7
- C=C[C@H](OC(=O)CC=O)C(=O)O: 108.4